Bonds broken and formed (calculated, isolated molecules, 298.15 K, bond dissociation enthalpies in kcal/mol, machine-learned potential, ±0.5 kcal/mol)

C=CC(O)CC(=O)CBr + F -> O=C(F)CBr + C=CC(C)O
Broken: C-C in C=CC(O)CC(=O)CBr 85.9, F-H in F 136.3
Formed: C-F in O=C(F)CBr 117.5, C-H in C=CC(C)O 102.9
ΔH = 222.2 - 220.4 = 1.8 kcal/mol

COc1cc(C(C)(C)C)[nH]n1 + N -> CC(C)(C)N + COc1cc[nH]n1
Broken: C-C in COc1cc(C(C)(C)C)[nH]n1 107.3, N-H in N 107.2
Formed: C-N in CC(C)(C)N 85.8, C-H in COc1cc[nH]n1 119.2
ΔH = 214.5 - 205.0 = 9.5 kcal/mol